**Conformers, computed (isolated molecules, atoms numbered as in the SMILES, hydrogens last, from a machine-learned potential, ±0.004 eV)**

N#Cc1nc(OC(F)(F)F)nc(C(N)=O)c1C#N:

conformer,shape,relative energy (eV)
1,N4-C5-O6-C7 0°; C5-O6-C7-F8 180°; N11-C12-C13-N14 0°; C12-C13-N14-H19 -180°,0.000
2,N4-C5-O6-C7 -180°; C5-O6-C7-F8 -62°; N11-C12-C13-N14 2°; C12-C13-N14-H19 -179°,0.002

N#Cc1nc(S(=O)(=O)[C@H](CO)OC(F)(F)F)nn1C(F)(F)F:

conformer,shape,relative energy (eV)
1,N4-C5-S6-O7 178°; C5-S6-C9-C10 79°; S6-C9-C10-O11 72°; C9-C10-O11-H26 -69°; S6-C9-O12-C13 -122°; hydrogen bond O11-H···O8 2.11 Å,0.000
2,N4-C5-S6-O7 -5°; C5-S6-C9-C10 -85°; S6-C9-C10-O11 58°; C9-C10-O11-H26 -88°; S6-C9-O12-C13 -115°,0.077
3,N4-C5-S6-O7 -170°; C5-S6-C9-C10 179°; S6-C9-C10-O11 169°; C9-C10-O11-H26 166°; S6-C9-O12-C13 -120°,0.095
4,N4-C5-S6-O7 -35°; C5-S6-C9-C10 44°; S6-C9-C10-O11 -76°; C9-C10-O11-H26 -61°; S6-C9-O12-C13 -90°,0.111
5,N4-C5-S6-O7 58°; C5-S6-C9-C10 -82°; S6-C9-C10-O11 174°; C9-C10-O11-H26 69°; S6-C9-O12-C13 -112°,0.163

N#Cc1nc(SC(=O)NC(F)(F)F)n[nH]1:

conformer,shape,relative energy (eV)
1,N4-C5-S6-C7 -83°; C5-S6-C7-O8 -7°; S6-C7-N9-C10 -177°; C7-N9-C10-F11 179°,0.000
2,N4-C5-S6-C7 -88°; C5-S6-C7-O8 -2°; S6-C7-N9-C10 176°; C7-N9-C10-F11 62°,0.002
3,N4-C5-S6-C7 -83°; C5-S6-C7-O8 -8°; S6-C7-N9-C10 -19°; C7-N9-C10-F11 -60°,0.039
4,N4-C5-S6-C7 -91°; C5-S6-C7-O8 3°; S6-C7-N9-C10 19°; C7-N9-C10-F11 60°,0.045

N#Cc1nc([N+](=O)[O-])n(/C(=N\OC=O)[N+](=O)[O-])n1:

conformer,shape,relative energy (eV)
1,N4-C5-N6-O7 4°; C5-N9-C10-N11 -114°; C10-N11-O12-C13 180°; N11-O12-C13-O14 -179°; N9-C10-N15-O16 2°,0.000
2,N4-C5-N6-O7 7°; C5-N9-C10-N11 -120°; C10-N11-O12-C13 -177°; N11-O12-C13-O14 2°; N9-C10-N15-O16 5°,0.059

N#Cc1nc2c(C(F)F)nc(C(=O)O)nc2o1:

conformer,shape,relative energy (eV)
1,C5-C6-C7-F8 -60°; N10-C11-C12-O13 179°; C11-C12-O14-H19 0°; hydrogen bond O14-H···N10 2.02 Å,0.000
2,C5-C6-C7-F8 58°; N10-C11-C12-O13 0°; C11-C12-O14-H19 0°; hydrogen bond O14-H···N15 2.03 Å,0.003
3,C5-C6-C7-F8 -58°; N10-C11-C12-O13 -1°; C11-C12-O14-H19 -180°,0.027
4,C5-C6-C7-F8 59°; N10-C11-C12-O13 -180°; C11-C12-O14-H19 -180°,0.032
5,C5-C6-C7-F8 -122°; N10-C11-C12-O13 180°; C11-C12-O14-H19 180°,0.083

N#Cc1nc2c([nH]1)[C@H](B(O)O)O[C@H](C(=O)Oc1ccsn1)C2:

conformer,shape,relative energy (eV)
1,C6-C8-B9-O10 53°; C8-B9-O10-H25 180°; C8-B9-O11-H26 2°; O12-C13-C14-O15 -8°; C13-C14-O16-C17 -179°; hydrogen bond O11-H···O12 2.20 Å,0.000
2,C6-C8-B9-O10 -125°; C8-B9-O10-H25 2°; C8-B9-O11-H26 -180°; O12-C13-C14-O15 -11°; C13-C14-O16-C17 173°; hydrogen bond O10-H···O12 2.19 Å,0.003
3,C6-C8-B9-O10 -130°; C8-B9-O10-H25 2°; C8-B9-O11-H26 179°; O12-C13-C14-O15 -138°; C13-C14-O16-C17 -180°; hydrogen bond O10-H···O12 2.23 Å,0.032
4,C6-C8-B9-O10 49°; C8-B9-O10-H25 178°; C8-B9-O11-H26 -179°; O12-C13-C14-O15 -110°; C13-C14-O16-C17 -175°,0.328
5,C6-C8-B9-O10 46°; C8-B9-O10-H25 177°; C8-B9-O11-H26 -180°; O12-C13-C14-O15 138°; C13-C14-O16-C17 179°,0.347